Computed acidities (gas phase, 298.15 K, from a machine-learned potential, ±0.4 kcal/mol):

**NC(O)CC(=O)O**

ion formed: atom; deprotonation enthalpy (kcal/mol)
NC(O)CC(=O)[O-]: O; 333.8
NC(O)[CH-]C(=O)O: C; 358.4

**OCc1cscc1Br**

[O-]Cc1cscc1Br: O; 365.3